Computed geometry of CC(=O)CCOCC(F)(F)F, C6H9F3O2 (gas phase, Å, at the energy minimum):

Rotational constants (GHz): 2.732, 0.471, 0.452

20
C6H9F3O2
C -0.336 -1.774 -2.770
C 0.215 -1.152 -1.516
O 0.583 -1.818 -0.574
C 0.291 0.363 -1.493
C 0.517 0.896 -0.100
O -0.671 0.657 0.650
C -0.473 0.110 1.918
C -0.123 1.164 2.947
F -1.078 2.086 3.066
F 0.048 0.598 4.147
F 1.011 1.807 2.640
H -0.198 -2.850 -2.748
H 0.144 -1.347 -3.651
H -1.400 -1.542 -2.840
H -0.628 0.777 -1.912
H 1.103 0.668 -2.159
H 1.363 0.385 0.361
H 0.725 1.966 -0.119
H 0.315 -0.647 1.919
H -1.408 -0.348 2.234